# Computed electron affinities of radicals (gas phase, 298.15 K, ±1.8 kJ/mol)

radical      anion         electron affinity (kJ/mol)
O=C[CH]CC=O  O=C[CH-]CC=O  217